Calculated positions (Å), relaxed molecules. Atoms in the order of the SMILES, hydrogens last

{"atoms": ["C", "P", "C", "C", "S", "C", "O", "C", "Br", "H", "H", "H", "H", "H", "H", "H", "H", "H", "H"],
 "positions": [[1.3, 2.371, 0.193], [-0.069, 1.881, -0.924], [-1.288, 1.312, 0.317], [0.582, 0.269, -1.555], [1.123, -0.963, -0.347], [-0.35, -1.928, -0.227], [-1.343, -1.754, -0.889], [-0.246, -3.022, 0.811], [-0.984, -2.357, 2.479], [1.0, 3.266, 0.737], [1.546, 1.589, 0.913], [2.187, 2.618, -0.391], [-1.67, 2.186, 0.843], [-2.12, 0.818, -0.181], [-0.85, 0.629, 1.045], [1.444, 0.472, -2.192], [-0.188, -0.209, -2.161], [0.78, -3.309, 1.016], [-0.851, -3.869, 0.512]]}

Bonds of each atom but hydrogen, with their lengths:
C1: P2 1.834, H10 1.089, H11 1.091, H12 1.090
P2: C1 1.834, C3 1.830, C4 1.849
C3: P2 1.830, H13 1.089, H14 1.088, H15 1.090
C4: P2 1.849, S5 1.808, H16 1.091, H17 1.090
S5: C4 1.808, C6 1.765
C6: S5 1.765, O7 1.206, C8 1.512
O7: C6 1.206
C8: C6 1.512, Br9 1.941, H18 1.085, H19 1.083
Br9: C8 1.941

Double bond: C6=O7

SMILES: CP(C)CSC(=O)CBr


{"atoms": ["C", "C", "C", "C", "C", "C", "O", "C", "C", "C", "O", "O", "H", "H", "H", "H", "H", "H", "H", "H", "H", "H", "H", "H"],
 "positions": [[-0.791, 3.212, -1.156], [-0.233, 2.879, -2.319], [0.456, 1.573, -2.608], [0.225, 0.53, -1.565], [1.188, -0.013, -0.815], [0.962, -1.035, 0.226], [1.9, -1.467, 0.869], [-0.445, -1.549, 0.469], [-0.501, -2.445, 1.689], [-0.247, -1.666, 2.949], [-0.32, -0.469, 3.055], [0.04, -2.472, 3.988], [-0.783, 2.543, -0.306], [-1.262, 4.174, -1.025], [-0.253, 3.589, -3.137], [1.528, 1.745, -2.731], [0.095, 1.198, -3.57], [-0.805, 0.222, -1.421], [2.222, 0.29, -0.931], [-1.117, -0.701, 0.594], [-0.771, -2.093, -0.419], [0.228, -3.25, 1.63], [-1.487, -2.901, 1.786], [0.17, -1.895, 4.75]]}

Bonds of each atom but hydrogen, with their lengths:
C1: C2 1.332, H13 1.082, H14 1.079
C2: C1 1.332, C3 1.505, H15 1.083
C3: C2 1.505, C4 1.493, H16 1.093, H17 1.094
C4: C3 1.493, C5 1.336, H18 1.085
C5: C4 1.336, C6 1.476, H19 1.084
C6: C5 1.476, O7 1.217, C8 1.518
O7: C6 1.217
C8: C6 1.518, C9 1.515, H20 1.089, H21 1.091
C9: C8 1.515, C10 1.503, H22 1.088, H23 1.091
C10: C9 1.503, O11 1.204, O12 1.346
O11: C10 1.204
O12: C10 1.346, H24 0.965

Double bonds: C1=C2, C4=C5, C6=O7, C10=O11

C4=C5 E: C3 and C6 on opposite sides

SMILES: C=CC/C=C/C(=O)CCC(=O)O


{"atoms": ["C", "O", "C", "O", "C", "Cl", "C", "C", "C", "C", "C", "C", "N", "C", "C", "H", "H", "H", "H", "H", "H", "H", "H", "H", "H"],
 "positions": [[1.875, -3.148, 0.827], [2.05, -1.726, 0.929], [1.863, -1.064, -0.211], [1.543, -1.571, -1.255], [2.118, 0.421, -0.026], [3.846, 0.693, -0.403], [1.241, 1.266, -0.935], [-0.206, 1.151, -0.534], [-0.706, 1.924, 0.515], [-2.026, 1.804, 0.923], [-2.867, 0.898, 0.274], [-4.232, 0.765, 0.692], [-5.333, 0.654, 1.032], [-2.381, 0.122, -0.78], [-1.058, 0.251, -1.177], [2.573, -3.556, 0.102], [0.859, -3.376, 0.518], [2.074, -3.535, 1.818], [1.989, 0.684, 1.02], [1.574, 2.301, -0.86], [1.385, 0.934, -1.961], [-0.058, 2.632, 1.015], [-2.41, 2.405, 1.734], [-3.039, -0.573, -1.278], [-0.674, -0.358, -1.982]]}

Bonds of each atom but hydrogen, with their lengths:
C1: O2 1.436, H16 1.086, H17 1.086, H18 1.082
O2: C1 1.436, C3 1.331
C3: O2 1.331, O4 1.204, C5 1.518
O4: C3 1.204
C5: C3 1.518, Cl6 1.789, C7 1.520, H19 1.086
Cl6: C5 1.789
C7: C5 1.520, C8 1.506, H20 1.090, H21 1.088
C8: C7 1.506, C9 1.396, C15 1.396
C9: C8 1.396, C10 1.387, H22 1.082
C10: C9 1.387, C11 1.396, H23 1.080
C11: C10 1.396, C12 1.434, C14 1.396
C12: C11 1.434, N13 1.158
N13: C12 1.158
C14: C11 1.396, C15 1.387, H24 1.079
C15: C8 1.396, C14 1.387, H25 1.080

Double bond: C3=O4
Triple bond: C12#N13
Aromatic bonds: C8:C9, C8:C15, C9:C10, C10:C11, C11:C14, C14:C15

C5 [C@@H]: H19, Cl6, C7 clockwise seen from C3

SMILES: COC(=O)[C@@H](Cl)Cc1ccc(C#N)cc1


{"atoms": ["C", "S", "O", "O", "C", "O", "C", "C", "C", "O", "H", "H", "H", "H", "H", "H", "H", "H"],
 "positions": [[0.782, 0.421, -2.865], [1.545, 0.451, -1.278], [2.664, -0.441, -1.274], [1.697, 1.82, -0.882], [0.303, -0.29, -0.246], [-0.906, 0.444, -0.147], [-0.052, 0.39, 0.999], [-0.556, -0.405, 2.155], [-1.992, -0.601, 2.349], [-1.162, -1.648, 1.833], [1.49, 0.886, -3.548], [-0.139, 0.996, -2.817], [0.599, -0.611, -3.152], [0.215, -1.366, -0.335], [0.447, 1.326, 1.223], [0.105, -0.426, 3.014], [-2.373, -0.773, 3.346], [-2.67, -0.172, 1.626]]}

Bonds of each atom but hydrogen, with their lengths:
C1: S2 1.761, H11 1.088, H12 1.087, H13 1.087
S2: C1 1.761, O3 1.431, O4 1.433, C5 1.777
O3: S2 1.431
O4: S2 1.433
C5: S2 1.777, O6 1.418, C7 1.462, H14 1.083
O6: C5 1.418, C7 1.430
C7: C5 1.462, O6 1.430, C8 1.491, H15 1.084
C8: C7 1.491, C9 1.462, O10 1.420, H16 1.084
C9: C8 1.462, O10 1.432, H17 1.081, H18 1.080
O10: C8 1.420, C9 1.432

Double bonds: S2=O3, S2=O4

SMILES: CS(=O)(=O)[C@@H]1O[C@H]1[C@H]1CO1


{"atoms": ["C", "C", "C", "C", "S", "C", "C", "C", "C", "C", "H", "H", "H", "H", "H", "H", "H", "H", "H", "H"],
 "positions": [[4.457, -2.223, 0.396], [3.765, -1.236, 0.308], [2.974, -0.057, 0.218], [1.65, -0.099, -0.005], [0.69, 1.334, -0.241], [-0.958, 0.703, 0.272], [-1.847, 1.909, 0.369], [-3.028, 2.037, -0.234], [-1.427, -0.346, -0.677], [-1.616, -1.618, -0.328], [5.061, -3.092, 0.468], [3.481, 0.893, 0.324], [1.135, -1.047, -0.109], [-0.827, 0.276, 1.268], [-1.47, 2.715, 0.989], [-3.44, 1.253, -0.854], [-3.616, 2.934, -0.108], [-1.581, -0.028, -1.702], [-1.457, -1.949, 0.69], [-1.939, -2.357, -1.047]]}

Bonds of each atom but hydrogen, with their lengths:
C1: C2 1.209, H11 1.061
C2: C1 1.209, C3 1.423
C3: C2 1.423, C4 1.343, H12 1.082
C4: C3 1.343, S5 1.741, H13 1.084
S5: C4 1.741, C6 1.838
C6: S5 1.838, C7 1.501, C9 1.490, H14 1.092
C7: C6 1.501, C8 1.332, H15 1.085
C8: C7 1.332, H16 1.081, H17 1.080
C9: C6 1.490, C10 1.332, H18 1.084
C10: C9 1.332, H19 1.082, H20 1.080

Double bonds: C3=C4, C7=C8, C9=C10
Triple bond: C1#C2

C3=C4 E: C2 and S5 on opposite sides

SMILES: C#C/C=C/SC(C=C)C=C


{"atoms": ["C", "C", "C", "C", "C", "C", "C", "C", "C", "C", "N", "C", "C", "S", "H", "H", "H", "H", "H", "H", "H", "H", "H"],
 "positions": [[-0.719, -0.155, -5.914], [-0.318, -0.185, -4.776], [0.134, -0.217, -3.434], [1.404, -0.453, -2.97], [1.491, -0.4, -1.559], [0.289, -0.125, -0.951], [0.001, 0.003, 0.477], [0.772, -0.68, 1.423], [0.515, -0.56, 2.779], [-0.531, 0.244, 3.237], [-0.835, 0.313, 4.596], [-1.31, 0.923, 2.298], [-1.043, 0.806, 0.943], [-0.957, 0.059, -2.127], [-1.065, -0.13, -6.918], [2.237, -0.645, -3.629], [2.409, -0.534, -1.01], [1.572, -1.327, 1.091], [1.119, -1.106, 3.492], [-1.325, 1.146, 4.874], [-0.062, 0.116, 5.208], [-2.127, 1.549, 2.633], [-1.648, 1.36, 0.237]]}

Bonds of each atom but hydrogen, with their lengths:
C1: C2 1.207, H15 1.062
C2: C1 1.207, C3 1.416
C3: C2 1.416, C4 1.373, S14 1.725
C4: C3 1.373, C5 1.415, H16 1.079
C5: C4 1.415, C6 1.375, H17 1.078
C6: C5 1.375, C7 1.462, S14 1.723
C7: C6 1.462, C8 1.399, C13 1.397
C8: C7 1.399, C9 1.385, H18 1.081
C9: C8 1.385, C10 1.397, H19 1.082
C10: C9 1.397, N11 1.394, C12 1.396
N11: C10 1.394, H20 1.006, H21 1.005
C12: C10 1.396, C13 1.386, H22 1.082
C13: C7 1.397, C12 1.386, H23 1.082
S14: C3 1.725, C6 1.723

Triple bond: C1#C2
Aromatic bonds: C3:C4, C3:S14, C4:C5, C5:C6, C6:S14, C7:C8, C7:C13, C8:C9, C9:C10, C10:C12, C12:C13

SMILES: C#Cc1ccc(-c2ccc(N)cc2)s1


{"atoms": ["N", "C", "O", "C", "C", "O", "C", "C", "O", "O", "H", "H", "H", "H", "H", "H", "H"],
 "positions": [[2.891, -0.746, 0.186], [1.85, -1.038, 0.999], [1.972, -1.542, 2.098], [0.462, -0.773, 0.427], [0.269, 0.513, -0.344], [1.112, 0.975, -1.083], [-1.056, 1.222, -0.168], [-2.206, 0.396, -0.682], [-2.112, -0.68, -1.208], [-3.378, 1.026, -0.494], [2.735, -0.145, -0.605], [3.811, -0.839, 0.575], [-0.243, -0.847, 1.25], [0.221, -1.58, -0.27], [-1.032, 2.168, -0.707], [-1.235, 1.436, 0.887], [-4.062, 0.453, -0.861]]}

Bonds of each atom but hydrogen, with their lengths:
N1: C2 1.353, H11 1.006, H12 1.003
C2: N1 1.353, O3 1.215, C4 1.524
O3: C2 1.215
C4: C2 1.524, C5 1.512, H13 1.086, H14 1.093
C5: C4 1.512, O6 1.213, C7 1.513
O6: C5 1.213
C7: C5 1.513, C8 1.506, H15 1.089, H16 1.091
C8: C7 1.506, O9 1.201, O10 1.344
O9: C8 1.201
O10: C8 1.344, H17 0.965

Double bonds: C2=O3, C5=O6, C8=O9

SMILES: NC(=O)CC(=O)CC(=O)O


{"atoms": ["C", "C", "C", "O", "C", "O", "C", "F", "F", "F", "H", "H", "H", "H", "H", "H", "H"],
 "positions": [[-1.207, -2.121, 1.007], [-1.565, -1.223, -0.133], [-0.952, -0.093, -0.487], [-1.453, 0.658, -1.519], [0.209, 0.527, 0.213], [1.159, 0.892, -0.817], [2.168, 1.671, -0.404], [2.873, 1.108, 0.582], [2.974, 1.884, -1.427], [1.747, 2.855, 0.053], [-1.139, -3.154, 0.667], [-1.974, -2.089, 1.782], [-0.259, -1.862, 1.471], [-2.43, -1.493, -0.725], [-0.727, 1.157, -1.905], [0.681, -0.153, 0.912], [-0.103, 1.436, 0.729]]}

Bonds of each atom but hydrogen, with their lengths:
C1: C2 1.495, H11 1.090, H12 1.091, H13 1.087
C2: C1 1.495, C3 1.333, H14 1.082
C3: C2 1.333, O4 1.371, C5 1.491
O4: C3 1.371, H15 0.962
C5: C3 1.491, O6 1.448, H16 1.083, H17 1.091
O6: C5 1.448, C7 1.340
C7: O6 1.340, F8 1.336, F9 1.320, F10 1.337
F8: C7 1.336
F9: C7 1.320
F10: C7 1.337

Double bond: C2=C3

C2=C3 E: C1 and O4 on opposite sides

SMILES: C/C=C(/O)COC(F)(F)F